## Conformers, computed (gas phase, atoms numbered as in the SMILES, hydrogens last, from a machine-learned potential, ±0.4 kJ/mol)

### O=C(N[C@@H]1CCCC[C@H]2CNCN[C@@H]2C1)c1nnccc1F

{"conformer": "1", "shape": "O1-C2-N3-C4 6°; C2-N3-C4-C5 -152°; O1-C2-C16-N17 -170°", "energy_above_the_lowest_kj_per_mol": 0.00}
{"conformer": "2", "shape": "O1-C2-N3-C4 -3°; C2-N3-C4-C5 59°; O1-C2-C16-N17 177°", "energy_above_the_lowest_kj_per_mol": 5.77}
{"conformer": "3", "shape": "O1-C2-N3-C4 3°; C2-N3-C4-C5 -72°; O1-C2-C16-N17 -176°", "energy_above_the_lowest_kj_per_mol": 10.14}
{"conformer": "4", "shape": "O1-C2-N3-C4 -2°; C2-N3-C4-C5 -77°; O1-C2-C16-N17 176°", "energy_above_the_lowest_kj_per_mol": 11.91}
{"conformer": "5", "shape": "O1-C2-N3-C4 4°; C2-N3-C4-C5 -151°; O1-C2-C16-N17 -173°", "energy_above_the_lowest_kj_per_mol": 13.05}

### O=C(N[C@@H]1CCCC[C@H]2CNCN[C@H]2C1)c1nnccc1F

{"conformer": "1", "shape": "O1-C2-N3-C4 3°; C2-N3-C4-C5 69°; O1-C2-C16-N17 -178°; C8 on C9 axial; C15 on C14 equatorial", "energy_above_the_lowest_kj_per_mol": 0.00}
{"conformer": "2", "shape": "O1-C2-N3-C4 0°; C2-N3-C4-C5 -74°; O1-C2-C16-N17 174°; C8 on C9 equatorial; C15 on C14 axial", "energy_above_the_lowest_kj_per_mol": 0.06}
{"conformer": "3", "shape": "O1-C2-N3-C4 10°; C2-N3-C4-C5 -165°; O1-C2-C16-N17 -176°; C8 on C9 equatorial; C15 on C14 axial", "energy_above_the_lowest_kj_per_mol": 2.88}
{"conformer": "4", "shape": "O1-C2-N3-C4 3°; C2-N3-C4-C5 -125°; O1-C2-C16-N17 177°; C8 on C9 axial; C15 on C14 equatorial; hydrogen bond N13-H···O1 2.22 Å", "energy_above_the_lowest_kj_per_mol": 6.82}
{"conformer": "5", "shape": "O1-C2-N3-C4 -1°; C2-N3-C4-C5 -80°; O1-C2-C16-N17 172°; C8 on C9 axial; C15 on C14 equatorial", "energy_above_the_lowest_kj_per_mol": 9.56}

### CC(=O)O[C@H]1C=C[C@@H](c2ccncc2)C=C1

{"conformer": "1", "shape": "C1-C2-O4-C5 179°; C2-O4-C5-C6 157°; C7-C8-C9-C10 62°", "energy_above_the_lowest_kj_per_mol": 0.00}
{"conformer": "2", "shape": "C1-C2-O4-C5 -178°; C2-O4-C5-C6 158°; C7-C8-C9-C10 -121°", "energy_above_the_lowest_kj_per_mol": 0.24}
{"conformer": "3", "shape": "C1-C2-O4-C5 -180°; C2-O4-C5-C6 -64°; C7-C8-C9-C10 62°", "energy_above_the_lowest_kj_per_mol": 6.83}